Dissociation curves, calculated (gas phase, molecules kept rigid in the shapes that they have in contact, zero with the same shapes far apart, ±0.4 kJ/mol)

**CO/C=N/O and formamide, NC=O, H···O**

distance (Å)  energy (kJ/mol)
1.37          -13
1.57          -49
1.77          -57
1.97          -53
2.17          -45
2.47          -32
2.77          -23
3.27          -12
3.77          -7
4.77          -2
5.77          -1
7.77          0

**CC#[N+][O-] and hydrogen bromide, Br, O···Br**

distance (Å)  energy (kJ/mol)
2.89          -10
3.09          -22
3.29          -24
3.49          -23
3.69          -20
3.99          -15
4.29          -11
4.79          -7
5.29          -4
6.29          -2
7.29          -1
9.29          0

**ammonium, [NH4+] and dimethyl sulfone, CS(C)(=O)=O, N···S**

distance (Å)  energy (kJ/mol)
2.87          -91
3.07          -131
3.27          -140
3.47          -135
3.67          -124
3.97          -106
4.27          -90
4.77          -70
5.27          -55
6.27          -37
7.27          -27
9.27          -16

**C[Si](C)(C)CS and pyridine, c1ccncc1, S···C**

distance (Å)  energy (kJ/mol)
3.42          -11
3.62          -18
3.82          -20
4.02          -19
4.22          -17
4.52          -14
4.82          -11
5.32          -7
5.82          -4
6.82          -2
7.82          -1
9.82          0

**O=C1CCC1 and phenol, Oc1ccccc1, O···H**

distance (Å)  energy (kJ/mol)
1.48          -15
1.68          -34
1.88          -39
2.08          -36
2.28          -32
2.58          -25
2.88          -19
3.38          -12
3.88          -8
4.88          -4
5.88          -2
7.88          -1

**C#C/C=C/O and acetamide, CC(N)=O, H···O**

distance (Å)  energy (kJ/mol)
1.34          -18
1.54          -48
1.74          -54
1.94          -51
2.14          -44
2.44          -33
2.74          -24
3.24          -14
3.74          -8
4.74          -3
5.74          -2
7.74          -1